Computed electron affinities of radicals (isolated molecules, 298.15 K, ±0.5 kcal/mol):

radical	anion	electron affinity (kcal/mol)
[NH]n1cccc1	[NH-]n1cccc1	24.4
N#Cc1ccc2cc(C[NH])oc2c1	N#Cc1ccc2cc(C[NH-])oc2c1	35.5
[NH]CC(Nc1ccccn1)c1nnsn1	[NH-]CC(Nc1ccccn1)c1nnsn1	41.7
[CH2]C(=O)Nc1c[nH]c2cc(C(C)=O)ccc12	[CH2-]C(=O)Nc1c[nH]c2cc(C(C)=O)ccc12	45.0
O=C(O)[CH]C1CCCC1=O	O=C(O)[CH-]C1CCCC1=O	47.0
[N-]=[N+]=CC(=O)[CH]c1cccs1	[N-]=[N+]=CC(=O)[CH-]c1cccs1	47.6
[CH2]C(=O)c1ccc2c(NC(C)=O)c[nH]c2c1	[CH2-]C(=O)c1ccc2c(NC(C)=O)c[nH]c2c1	48.8
NCC([N]c1ccccn1)c1nnsn1	NCC([N-]c1ccccn1)c1nnsn1	58.8
CC(=O)[N]c1c[nH]c2cc(C(C)=O)ccc12	CC(=O)[N-]c1c[nH]c2cc(C(C)=O)ccc12	59.2
O=C(O)C[C]1CCCC1=O	O=C(O)C[C-]1CCCC1=O	61.2
CSC=NOC(=O)[CH]B(O)O	CSC=NOC(=O)[CH-]B(O)O	61.8
CC(=O)NC1=C[N]c2cc(C(C)=O)ccc21	CC(=O)Nc1c[n-]c2cc(C(C)=O)ccc12	67.4
COC1=NC(C#N)=C[N]1	COc1nc(C#N)c[n-]1	72.6
CC=CC(=O)[CH]C(=O)O	CC=CC(=O)[CH-]C(=O)O	75.6
CSC=NOC(=O)CB([O])O	CSC=NOC(=O)CB([O-])O	76.6
[O]C(=O)CC1CCCC1=O	O=C([O-])CC1CCCC1=O	84.9
CC=CC(=O)CC([O])=O	CC=CC(=O)CC(=O)[O-]	87.3